## Computed bonds broken and formed (gas phase, 298.15 K, bond dissociation enthalpies in kcal/mol, ±0.5 kcal/mol)

CC1CCCC(Br)O1 + methane, C -> bromomethane, CBr + CC1CCCCO1: ΔH 9.8 kcal/mol
  broken: Br-C in CC1CCCC(Br)O1 71.3, C-H in methane, C 104.7
  formed: Br-C in bromomethane, CBr 70.2, C-H in CC1CCCCO1 96.0

CC1CCCC(C(=O)O)O1 + ammonia, N -> CC1CCCC(C(N)=O)O1 + water, O: ΔH -3.8 kcal/mol
  broken: C-O in CC1CCCC(C(=O)O)O1 110.0, N-H in ammonia, N 107.2
  formed: C-N in CC1CCCC(C(N)=O)O1 102.4, O-H in water, O 118.6

CC1CCCC(C(C)C)O1 + hydrogen fluoride, F -> CC(C)C1CCCC(F)O1 + methane, C: ΔH 1.9 kcal/mol
  broken: C-C in CC1CCCC(C(C)C)O1 88.8, F-H in hydrogen fluoride, F 136.3
  formed: C-F in CC(C)C1CCCC(F)O1 118.5, C-H in methane, C 104.7

CC1CCCC(N)O1 + methane, C -> CC1CCCC(C)O1 + ammonia, N: ΔH -1.1 kcal/mol
  broken: C-N in CC1CCCC(N)O1 90.1, C-H in methane, C 104.7
  formed: C-C in CC1CCCC(C)O1 88.7, N-H in ammonia, N 107.2